# Vibrations (calculated, gas phase, harmonic)

## CC[C@H]1C(=O)OC[C@@H]1S(C)(=O)=O, C7H12O4S

Frequencies (harmonic, cm-1): 50, 60, 104, 118, 152, 176, 210, 227, 232, 268, 307, 328, 353, 412, 455, 523, 538, 672, 688, 708, 738, 802, 810, 874, 929, 962, 971, 988, 996, 1065, 1074, 1098, 1117, 1144, 1168, 1195, 1231, 1251, 1270, 1294, 1314, 1359, 1360, 1377, 1386, 1401, 1428, 1458, 1465, 1497, 1509, 1511, 1536, 1852, 3033, 3045, 3061, 3073, 3086, 3096, 3098, 3122, 3128, 3139, 3165, 3176
Zero-point energy: 121.9 kcal/mol
Entropy at 298.15 K (vibrations below 60 cm^-1 counted as 60): 461.1 J/(mol K)
Rotational constants (GHz): 1.119, 0.722, 0.569

## CC[C@H]1C(=O)OC[C@H]1c1ccc(C(F)(F)F)cc1, C13H13F3O2

Frequencies (harmonic, cm-1): 6, 32, 46, 60, 97, 128, 134, 172, 182, 214, 236, 268, 277, 326, 355, 402, 412, 422, 459, 522, 562, 580, 584, 609, 626, 642, 717, 730, 766, 771, 803, 808, 857, 862, 870, 949, 967, 979, 979, 997, 1037, 1053, 1076, 1084, 1094, 1119, 1136, 1160, 1179, 1195, 1207, 1215, 1227, 1235, 1256, 1272, 1308, 1326, 1341, 1350, 1360, 1387, 1395, 1407, 1420, 1456, 1498, 1508, 1513, 1525, 1561, 1628, 1669, 1849, 3008, 3035, 3056, 3058, 3088, 3092, 3113, 3122, 3135, 3177, 3189, 3211, 3211
Zero-point energy: 151.5 kcal/mol
Entropy at 298.15 K (vibrations below 60 cm^-1 counted as 60): 534.6 J/(mol K)
Rotational constants (GHz): 0.837, 0.210, 0.199

## CC[C@H]1C(=O)OC[C@@H]1c1ccc(C(F)(F)F)cc1, C13H13F3O2

Frequencies (harmonic, cm-1): 8, 34, 37, 60, 88, 105, 130, 179, 190, 217, 221, 260, 268, 326, 360, 405, 407, 422, 426, 515, 548, 572, 586, 614, 624, 646, 686, 711, 758, 772, 786, 853, 856, 858, 883, 936, 965, 977, 993, 1024, 1036, 1070, 1077, 1093, 1099, 1121, 1139, 1173, 1180, 1193, 1208, 1209, 1233, 1236, 1258, 1284, 1320, 1330, 1342, 1348, 1360, 1379, 1393, 1411, 1423, 1457, 1497, 1508, 1514, 1529, 1561, 1630, 1669, 1850, 3020, 3037, 3039, 3043, 3057, 3090, 3114, 3124, 3136, 3179, 3181, 3210, 3213
Zero-point energy: 151.4 kcal/mol
Entropy at 298.15 K (vibrations below 60 cm^-1 counted as 60): 538.5 J/(mol K)
Rotational constants (GHz): 1.050, 0.179, 0.169

## CC[C@H]1COC(=O)[C@H]1B(O)O, C6H11BO4

Frequencies (harmonic, cm-1): 63, 83, 111, 167, 192, 211, 251, 274, 336, 374, 396, 468, 542, 562, 610, 636, 709, 761, 794, 804, 814, 853, 938, 963, 987, 1022, 1039, 1055, 1079, 1120, 1140, 1167, 1182, 1231, 1242, 1250, 1290, 1344, 1366, 1389, 1403, 1412, 1431, 1452, 1499, 1513, 1514, 1529, 1800, 3000, 3035, 3038, 3061, 3087, 3091, 3110, 3123, 3127, 3651, 3844
Zero-point energy: 113.7 kcal/mol
Entropy at 298.15 K (vibrations below 60 cm^-1 counted as 60): 422.0 J/(mol K)
Rotational constants (GHz): 1.415, 1.078, 0.801